Conformers (computed, isolated molecules, atoms numbered as in the SMILES, hydrogens last, ±0.4 kJ/mol)

**OC/C=C/c1cccc(S)c1**

| conformer | shape | relative energy (kJ/mol) |
| --- | --- | --- |
| 1 | H12-O1-C2-C3 -56°; O1-C2-C3-C4 120°; C3-C4-C5-C6 8°; C8-C9-S10-H20 -2° | 0.0 |
| 2 | H12-O1-C2-C3 -56°; O1-C2-C3-C4 121°; C3-C4-C5-C6 171°; C8-C9-S10-H20 2° | 0.1 |
| 3 | H12-O1-C2-C3 56°; O1-C2-C3-C4 -121°; C3-C4-C5-C6 170°; C8-C9-S10-H20 179° | 0.1 |
| 4 | H12-O1-C2-C3 64°; O1-C2-C3-C4 6°; C3-C4-C5-C6 12°; C8-C9-S10-H20 3° | 1.9 |
| 5 | H12-O1-C2-C3 179°; O1-C2-C3-C4 0°; C3-C4-C5-C6 170°; C8-C9-S10-H20 6° | 3.4 |

**OC/C=C\c1cccc(S)c1**

| conformer | shape | relative energy (kJ/mol) |
| --- | --- | --- |
| 1 | H12-O1-C2-C3 52°; O1-C2-C3-C4 88°; C3-C4-C5-C6 147°; C8-C9-S10-H20 -177° | 0.0 |
| 2 | H12-O1-C2-C3 -63°; O1-C2-C3-C4 137°; C3-C4-C5-C6 -142°; C8-C9-S10-H20 -2° | 1.4 |
| 3 | H12-O1-C2-C3 50°; O1-C2-C3-C4 89°; C3-C4-C5-C6 -34°; C8-C9-S10-H20 -8° | 2.4 |
| 4 | H12-O1-C2-C3 50°; O1-C2-C3-C4 89°; C3-C4-C5-C6 -34°; C8-C9-S10-H20 171° | 2.6 |

**OCC/C=C/c1cccc(Cc2ccccc2)c1**

| conformer | shape | relative energy (kJ/mol) |
| --- | --- | --- |
| 1 | H19-O1-C2-C3 -50°; O1-C2-C3-C4 64°; C2-C3-C4-C5 -108°; C4-C5-C6-C7 169°; C9-C10-C11-C12 -172° | 0.0 |
| 2 | H19-O1-C2-C3 -51°; O1-C2-C3-C4 64°; C2-C3-C4-C5 -108°; C4-C5-C6-C7 -165°; C9-C10-C11-C12 134° | 0.0 |
| 3 | H19-O1-C2-C3 51°; O1-C2-C3-C4 -64°; C2-C3-C4-C5 106°; C4-C5-C6-C7 -6°; C9-C10-C11-C12 -130° | 0.6 |
| 4 | H19-O1-C2-C3 52°; O1-C2-C3-C4 -64°; C2-C3-C4-C5 103°; C4-C5-C6-C7 -17°; C9-C10-C11-C12 123° | 0.9 |
| 5 | H19-O1-C2-C3 -50°; O1-C2-C3-C4 64°; C2-C3-C4-C5 -105°; C4-C5-C6-C7 -12°; C9-C10-C11-C12 115° | 1.1 |

**OCC/C=C\c1cccc(Cc2ccccc2)c1**

| conformer | shape | relative energy (kJ/mol) |
| --- | --- | --- |
| 1 | H19-O1-C2-C3 59°; O1-C2-C3-C4 -63°; C2-C3-C4-C5 110°; C4-C5-C6-C7 144°; C9-C10-C11-C12 107° | 0.0 |
| 2 | H19-O1-C2-C3 -69°; O1-C2-C3-C4 59°; C2-C3-C4-C5 106°; C4-C5-C6-C7 142°; C9-C10-C11-C12 -144° | 2.5 |
| 3 | H19-O1-C2-C3 -63°; O1-C2-C3-C4 -179°; C2-C3-C4-C5 107°; C4-C5-C6-C7 142°; C9-C10-C11-C12 155° | 2.5 |
| 4 | H19-O1-C2-C3 47°; O1-C2-C3-C4 -65°; C2-C3-C4-C5 114°; C4-C5-C6-C7 45°; C9-C10-C11-C12 134° | 6.4 |
| 5 | H19-O1-C2-C3 47°; O1-C2-C3-C4 -65°; C2-C3-C4-C5 117°; C4-C5-C6-C7 45°; C9-C10-C11-C12 -43° | 6.8 |

**OCC/C=C\c1cccc(Cl)c1**

| conformer | shape | relative energy (kJ/mol) |
| --- | --- | --- |
| 1 | H13-O1-C2-C3 180°; O1-C2-C3-C4 -66°; C2-C3-C4-C5 116°; C4-C5-C6-C7 137° | 0.0 |
| 2 | H13-O1-C2-C3 -48°; O1-C2-C3-C4 65°; C2-C3-C4-C5 -119°; C4-C5-C6-C7 138° | 0.3 |
| 3 | H13-O1-C2-C3 176°; O1-C2-C3-C4 -67°; C2-C3-C4-C5 117°; C4-C5-C6-C7 -45° | 0.4 |
| 4 | H13-O1-C2-C3 -176°; O1-C2-C3-C4 62°; C2-C3-C4-C5 114°; C4-C5-C6-C7 138° | 2.7 |
| 5 | H13-O1-C2-C3 179°; O1-C2-C3-C4 176°; C2-C3-C4-C5 109°; C4-C5-C6-C7 142° | 3.0 |

**OCC/C=C/c1cccc(O)c1**

| conformer | shape | relative energy (kJ/mol) |
| --- | --- | --- |
| 1 | H13-O1-C2-C3 50°; O1-C2-C3-C4 -64°; C2-C3-C4-C5 107°; C4-C5-C6-C7 166°; C9-C10-O11-H23 0° | 0.0 |
| 2 | H13-O1-C2-C3 51°; O1-C2-C3-C4 -64°; C2-C3-C4-C5 106°; C4-C5-C6-C7 -176°; C9-C10-O11-H23 -179° | 0.3 |
| 3 | H13-O1-C2-C3 -52°; O1-C2-C3-C4 64°; C2-C3-C4-C5 -107°; C4-C5-C6-C7 13°; C9-C10-O11-H23 -180° | 0.5 |
| 4 | H13-O1-C2-C3 52°; O1-C2-C3-C4 -64°; C2-C3-C4-C5 105°; C4-C5-C6-C7 6°; C9-C10-O11-H23 180° | 0.6 |
| 5 | H13-O1-C2-C3 -179°; O1-C2-C3-C4 62°; C2-C3-C4-C5 120°; C4-C5-C6-C7 -174°; C9-C10-O11-H23 180° | 4.6 |